## Isomers, calculated (gas phase, 298.15 K)

### C14H20S (±0.2 kcal/mol)

| isomer | ΔH relative to the lowest isomer listed (kcal/mol) |
| --- | --- |
| CS[C@@H]1CC[C@@H](Cc2ccccc2)CC1 | 0.0 |
| CS[C@@H]1CC[C@H](Cc2ccccc2)CC1 | 0.7 |

### C11H15NO2 (±0.2 kcal/mol)

| isomer | ΔH relative to the lowest isomer listed (kcal/mol) |
| --- | --- |
| COc1ccc(/C=C/N(C)CO)cc1 | 0.0 |
| COc1ccc(/C=C\N(C)CO)cc1 | 4.1 |

### C11H11F (±0.2 kcal/mol)

| isomer | ΔH relative to the lowest isomer listed (kcal/mol) |
| --- | --- |
| FC/C=C/C=C/c1ccccc1 | 0.0 |
| FC/C=C\C=C\c1ccccc1 | 1.7 |
| FC/C=C/C=C\c1ccccc1 | 2.4 |
| FC/C=C\C=C/c1ccccc1 | 4.3 |

### C17H20N2O (±0.3 kcal/mol)

| isomer | ΔH relative to the lowest isomer listed (kcal/mol) |
| --- | --- |
| c1ccc(C[C@H]2CC[C@@H]3NCc4oncc4[C@H]3C2)cc1 | 0.0 |
| c1ccc(C[C@H]2CC[C@H]3NCc4oncc4[C@H]3C2)cc1 | 0.7 |
| c1ccc(C[C@H]2CC[C@H]3NCc4oncc4[C@@H]3C2)cc1 | 1.5 |
| c1ccc(C[C@H]2CC[C@@H]3NCc4oncc4[C@@H]3C2)cc1 | 1.5 |

### C14H15F (±0.2 kcal/mol)

| isomer | ΔH relative to the lowest isomer listed (kcal/mol) |
| --- | --- |
| C=CC/C=C(\c1ccc(F)cc1)C1CC1 | 0.0 |
| C=CC/C=C(/c1ccc(F)cc1)C1CC1 | 0.5 |

### C12H17NO3 (±0.7 kcal/mol)

| isomer | ΔH relative to the lowest isomer listed (kcal/mol) |
| --- | --- |
| CO[C@](O)(Cc1ccc(C)cc1)NC(C)=O | 0.0 |
| CC(=O)C[C@H](O)[C@@H](O)Cc1ccc(N)cc1 | 9.5 |
| COC(CCc1ccccc1)(OC)C(N)=O | 17.8 |
| COc1ccc(CC(=O)C[C@H](O)CN)cc1 | 26.4 |
| COc1ccc([C@H](O)CC(=O)CCN)cc1 | 28.4 |

### C6H10O3S (±0.2 kcal/mol)

| isomer | ΔH relative to the lowest isomer listed (kcal/mol) |
| --- | --- |
| C[S@](=O)[C@@H]1C[C@H]1CC(=O)O | 0.0 |
| C[S@](=O)[C@H]1C[C@@H]1CC(=O)O | 0.9 |
| C[S@](=O)[C@@H]1C[C@@H]1CC(=O)O | 1.2 |
| C[S@](=O)[C@H]1C[C@H]1CC(=O)O | 1.7 |

### C9H12O4 (±0.2 kcal/mol)

| isomer | ΔH relative to the lowest isomer listed (kcal/mol) |
| --- | --- |
| C=C(C)[C@H]1C(=O)OC[C@@H]1CC(=O)O | 0.0 |
| C=C(C)[C@H]1C(=O)OC[C@H]1CC(=O)O | 2.1 |